**Deprotonation enthalpies of NCc1cccc(-c2ccccc2)n1 (computed, isolated molecules, 298.15 K, ±0.6 kcal/mol)**

ion formed: atom; deprotonation enthalpy (kcal/mol)
- [NH-]Cc1cccc(-c2ccccc2)n1: N; 386.7